## Electron affinities of radicals, calculated (isolated molecules, 298.15 K, from a machine-learned potential, ±0.6 kcal/mol)

{"radical": "COC(=O)c1cccc(NCC[NH])c1", "anion": "COC(=O)c1cccc(NCC[NH-])c1", "electron_affinity_kcal_per_mol": 34.6}
{"radical": "COC(=O)c1cccc(N[CH]C#N)c1", "anion": "COC(=O)c1cccc(N[CH-]C#N)c1", "electron_affinity_kcal_per_mol": 36.5}
{"radical": "COC(=O)c1cccc(N[CH]C=O)c1", "anion": "COC(=O)c1cccc(N[CH-]C=O)c1", "electron_affinity_kcal_per_mol": 39.6}
{"radical": "[CH2]C(=O)NCNc1cccc(C(=O)OC)c1", "anion": "[CH2-]C(=O)NCNc1cccc(C(=O)OC)c1", "electron_affinity_kcal_per_mol": 45.7}
{"radical": "COC(=O)c1cccc([N]CC(C)(C)C)c1", "anion": "COC(=O)c1cccc([N-]CC(C)(C)C)c1", "electron_affinity_kcal_per_mol": 45.8}
{"radical": "COC(=O)c1cccc([N]CCN)c1", "anion": "COC(=O)c1cccc([N-]CCN)c1", "electron_affinity_kcal_per_mol": 47.7}
{"radical": "COC(=O)c1cccc([N]CCO)c1", "anion": "COC(=O)c1cccc([N-]CCO)c1", "electron_affinity_kcal_per_mol": 51.2}
{"radical": "COC(=O)c1cccc([N]CNC(C)=O)c1", "anion": "COC(=O)c1cccc([N-]CNC(C)=O)c1", "electron_affinity_kcal_per_mol": 52.0}
{"radical": "COC(=O)c1cccc([N]CC=O)c1", "anion": "COC(=O)c1cccc([N-]CC=O)c1", "electron_affinity_kcal_per_mol": 53.4}
{"radical": "COC(=O)c1cccc([N]CC#N)c1", "anion": "COC(=O)c1cccc([N-]CC#N)c1", "electron_affinity_kcal_per_mol": 57.8}
{"radical": "COC(=O)c1cccc(NCC[O])c1", "anion": "COC(=O)c1cccc(NCC[O-])c1", "electron_affinity_kcal_per_mol": 59.2}
{"radical": "COC(=O)c1cccc(NC[N]C(C)=O)c1", "anion": "COC(=O)c1cccc(NC[N-]C(C)=O)c1", "electron_affinity_kcal_per_mol": 73.6}